Calculated reaction thermochemistry (isolated molecules, 298.15 K, ±3 kJ/mol):

reaction	heat of reaction (kJ/mol)	Gibbs energy of reaction (kJ/mol)
COC(CCC#N)(OC)SC + ClCl ⇌ COC(CCC#N)(OC)SCCl + Cl	-110.9	-103.0
COC(CCC#N)(OC)SC + C ⇌ CCCC#N + COC(OC)SC	24.8	14.1
CC(C)CC(O)=C[Si](C)(C)C + O ⇌ CC(C)CC(O)(O)C[Si](C)(C)C	-51.0	-1.1
CC(C)CC(O)=C[Si](C)(C)C + BrBr ⇌ CC(C)CC(O)(Br)C(Br)[Si](C)(C)C	-96.2	-45.2
NCC(=O)Nc1cccc(C=O)c1 + C ⇌ CC(=O)Nc1cccc(C=O)c1 + CN	30.2	18.4
NCC(=O)Nc1cccc(C=O)c1 + OO ⇌ NCC(=O)Nc1cccc(C(=O)O)c1 + O	-363.9	-357.8
CC(=O)ON1CCC(Cc2ccccc2)C1 + ClCl ⇌ CC(=O)ON1CCC(Cc2ccccc2Cl)C1 + Cl	-123.4	-120.2
CC(=O)ON1CCC(Cc2ccccc2)C1 + O[N+](=O)[O-] ⇌ CC(=O)ON1CCC(Cc2ccc([N+](=O)[O-])cc2)C1 + O	-131.9	-124.6